Calculated bonds broken and formed (isolated molecules, 298.15 K, bond dissociation enthalpies in kJ/mol, from a machine-learned potential, ±2 kJ/mol):

C=COC(C=C)COC + CCl -> C + C=COC(C=C)C(Cl)OC: ΔH -38.5 kJ/mol
  broken: H-C in C=COC(C=C)COC 399.7, C-Cl in CCl 349.7
  formed: H-C in C 438.0, C-Cl in C=COC(C=C)C(Cl)OC 349.9